Distorted molecules, calculated positions (Å) and forces (eV/Å, ±0.009). Atoms in the order of the SMILES, hydrogens last

# Cl/C=C\C=C/c1ccc(Cl)cc1

Energy above the relaxed shape: 9.05 eV

| atom | x (Å) | y (Å) | z (Å) | Fx (eV/Å) | Fy (eV/Å) | Fz (eV/Å) |
| --- | --- | --- | --- | --- | --- | --- |
| Cl1 | 3.87 | -3.16 | 0.16 | -0.06 | -0.02 | 0.00 |
| C2 | 2.28 | -2.72 | -0.61 | 16.31 | -28.30 | -10.14 |
| C3 | 1.80 | -1.80 | -0.33 | -19.05 | 26.08 | 8.37 |
| C4 | 1.93 | -0.88 | 0.82 | -1.08 | -2.04 | -4.67 |
| C5 | 1.06 | 0.06 | 0.96 | -2.44 | 5.39 | 6.37 |
| C6 | -0.20 | 0.63 | 0.43 | -2.18 | 0.42 | 5.58 |
| C7 | -0.35 | 0.80 | -0.86 | 9.51 | -3.80 | -1.67 |
| C8 | -1.29 | 1.32 | -1.54 | -2.73 | 1.09 | -3.36 |
| C9 | -2.35 | 1.64 | -0.84 | -4.84 | 2.69 | -4.46 |
| Cl10 | -3.86 | 2.35 | -1.67 | 1.61 | -0.80 | 0.63 |
| C11 | -2.41 | 1.57 | 0.44 | -3.88 | 0.39 | 8.77 |
| C12 | -1.47 | 1.13 | 1.30 | 5.77 | -1.93 | -8.46 |
| H13 | 2.21 | -3.50 | -1.45 | -0.67 | 1.40 | 1.47 |
| H14 | 0.50 | -1.75 | -0.80 | 3.95 | 0.27 | 0.96 |
| H15 | 2.46 | -1.01 | 1.65 | 2.94 | -1.13 | 2.25 |
| H16 | 1.33 | 0.58 | 2.12 | -1.17 | -1.09 | -3.29 |
| H17 | 0.68 | 0.41 | -1.41 | -2.82 | 1.14 | 0.77 |
| H18 | -1.24 | 1.31 | -2.56 | -0.07 | 0.41 | -2.34 |
| H19 | -3.35 | 1.82 | 1.09 | 1.22 | 0.02 | -1.96 |
| H20 | -1.45 | 1.07 | 2.27 | -0.32 | -0.20 | 5.19 |

# C=C(C)C(=O)Cc1ccco1

Energy above the relaxed shape: 9.89 eV

| atom | x (Å) | y (Å) | z (Å) | Fx (eV/Å) | Fy (eV/Å) | Fz (eV/Å) |
| --- | --- | --- | --- | --- | --- | --- |
| C1 | 1.52 | -0.48 | 1.29 | -9.12 | -3.48 | -3.79 |
| C2 | 0.35 | 0.06 | 1.82 | 2.99 | 1.63 | -2.05 |
| C3 | 0.46 | 1.32 | 2.93 | 9.37 | -23.98 | 13.51 |
| C4 | -0.89 | -0.02 | 1.00 | -5.40 | 1.76 | 8.22 |
| O5 | -1.94 | 0.55 | 1.79 | 4.56 | -2.49 | -4.95 |
| C6 | -1.24 | -0.95 | -0.13 | 1.66 | -5.10 | 10.00 |
| C7 | -0.80 | -0.46 | -1.21 | 8.17 | 5.13 | -12.35 |
| C8 | -0.81 | 0.71 | -1.98 | -8.68 | -0.79 | 9.11 |
| C9 | -0.03 | 0.61 | -2.97 | 2.47 | 6.90 | -10.47 |
| C10 | 0.68 | -0.45 | -2.91 | 2.24 | -2.39 | 0.94 |
| O11 | 0.41 | -1.03 | -1.76 | -1.27 | -3.47 | 1.26 |
| H12 | 1.35 | -1.37 | 0.43 | 0.89 | 2.66 | 2.28 |
| H13 | 2.39 | -0.32 | 1.62 | 6.37 | 1.07 | 2.54 |
| H14 | 0.11 | 1.85 | 2.47 | -12.07 | 19.69 | -14.39 |
| H15 | 1.47 | 1.32 | 3.21 | 1.30 | 0.71 | 0.21 |
| H16 | -0.14 | 0.76 | 3.71 | 0.42 | 1.82 | -0.52 |
| H17 | -0.73 | -2.01 | 0.09 | -0.68 | 2.30 | -0.42 |
| H18 | -2.19 | -1.23 | -0.12 | -4.55 | -0.54 | 0.34 |
| H19 | -1.64 | 1.32 | -1.64 | 0.37 | 0.96 | -1.05 |
| H20 | 0.00 | 1.37 | -3.86 | 0.01 | -1.68 | 1.93 |
| H21 | 1.40 | -0.82 | -3.58 | 0.95 | -0.71 | -0.36 |

# CC(C)C[C@H](O)[C@H](C)O

Energy above the relaxed shape: 0.44 eV

| atom | x (Å) | y (Å) | z (Å) | Fx (eV/Å) | Fy (eV/Å) | Fz (eV/Å) |
| --- | --- | --- | --- | --- | --- | --- |
| C1 | -0.24 | 2.34 | -0.43 | 0.19 | 1.94 | -1.61 |
| C2 | -1.23 | 1.32 | 0.08 | 1.51 | -1.07 | -2.18 |
| C3 | -1.96 | 1.84 | 1.22 | -2.22 | 0.88 | 0.98 |
| C4 | -0.52 | 0.00 | 0.42 | 1.42 | 1.18 | 0.85 |
| C5 | 0.27 | -0.63 | -0.70 | 0.37 | -0.19 | -0.10 |
| O6 | -0.58 | -0.78 | -1.80 | -0.02 | -0.75 | -1.42 |
| C7 | 0.83 | -1.99 | -0.34 | 1.14 | -0.62 | 0.79 |
| C8 | 1.89 | -1.94 | 0.79 | -1.95 | -0.68 | 0.49 |
| O9 | 1.40 | -2.61 | -1.53 | -0.29 | 0.39 | 0.50 |
| H10 | -0.79 | 3.33 | -0.73 | 0.87 | -1.59 | 0.73 |
| H11 | 0.53 | 2.60 | 0.32 | -0.40 | -0.09 | -0.20 |
| H12 | 0.32 | 2.08 | -1.39 | -0.75 | -0.10 | 1.16 |
| H13 | -1.91 | 1.07 | -0.74 | -0.17 | 0.14 | -0.01 |
| H14 | -2.70 | 1.13 | 1.60 | 0.13 | -0.06 | 0.03 |
| H15 | -2.53 | 2.74 | 0.95 | 0.25 | -0.24 | 0.06 |
| H16 | -1.32 | 2.11 | 2.03 | 0.59 | 0.15 | 0.68 |
| H17 | -1.25 | -0.69 | 0.78 | -0.67 | -0.77 | 0.34 |
| H18 | 0.18 | 0.22 | 1.27 | -0.61 | -0.28 | -0.65 |
| H19 | 1.14 | -0.02 | -0.97 | -0.08 | 0.27 | 0.08 |
| H20 | -0.14 | -1.43 | -2.40 | -0.52 | 0.85 | 0.83 |
| H21 | 0.01 | -2.64 | 0.00 | 0.25 | 0.08 | -0.48 |
| H22 | 2.64 | -1.23 | 0.59 | 1.35 | 1.00 | -0.63 |
| H23 | 2.32 | -2.93 | 0.93 | 0.07 | 0.00 | -0.02 |
| H24 | 1.45 | -1.60 | 1.74 | 0.00 | -0.37 | -0.49 |
| H25 | 2.27 | -2.22 | -1.71 | -0.46 | -0.07 | 0.28 |

# C=C[C@H](S/C=C\C#CC)S(C)(=O)=O

Energy above the relaxed shape: 1.86 eV

| atom | x (Å) | y (Å) | z (Å) | Fx (eV/Å) | Fy (eV/Å) | Fz (eV/Å) |
| --- | --- | --- | --- | --- | --- | --- |
| C1 | -2.36 | -1.54 | 1.30 | -1.79 | -2.48 | -0.28 |
| C2 | -1.78 | -2.15 | 0.25 | -0.41 | 0.46 | 0.84 |
| C3 | -0.51 | -1.72 | -0.41 | -1.91 | 0.22 | -0.89 |
| S4 | 0.18 | -0.25 | 0.32 | 0.07 | -0.42 | -0.12 |
| C5 | 1.79 | -0.40 | -0.30 | 2.07 | 3.44 | 1.53 |
| C6 | 2.73 | 0.57 | 0.09 | -0.60 | -4.19 | -2.96 |
| C7 | 2.52 | 1.58 | 0.97 | -0.16 | -0.44 | -0.23 |
| C8 | 2.24 | 2.43 | 1.74 | -0.10 | 2.95 | 2.00 |
| C9 | 2.01 | 3.55 | 2.64 | -4.98 | 1.10 | -1.39 |
| S10 | -0.97 | -1.50 | -2.23 | 7.20 | 7.47 | 4.52 |
| C11 | -2.01 | -0.10 | -2.32 | 4.09 | 1.43 | 1.74 |
| O12 | 0.32 | -1.22 | -2.80 | -0.01 | 0.75 | -0.55 |
| O13 | -1.57 | -2.59 | -2.67 | -5.72 | -8.65 | -3.31 |
| H14 | -3.32 | -2.00 | 1.73 | 1.40 | 0.90 | -0.76 |
| H15 | -1.94 | -0.75 | 1.82 | 0.66 | 1.27 | 0.74 |
| H16 | -2.32 | -2.97 | -0.21 | 0.17 | -0.22 | -0.14 |
| H17 | 0.19 | -2.54 | -0.47 | 0.30 | -0.13 | -0.05 |
| H18 | 2.04 | -1.08 | -1.07 | -0.06 | -0.72 | -0.54 |
| H19 | 3.71 | 0.50 | -0.39 | -0.29 | -0.01 | 0.20 |
| H20 | 2.69 | 3.76 | 3.36 | 2.79 | 0.39 | 1.77 |
| H21 | 1.09 | 3.30 | 3.27 | 0.82 | 0.18 | -0.77 |
| H22 | 1.68 | 4.57 | 2.16 | 0.90 | -2.16 | 0.45 |
| H23 | -2.19 | -0.01 | -3.30 | -0.87 | 0.45 | -3.20 |
| H24 | -1.45 | 0.79 | -1.93 | -0.51 | -0.97 | -0.46 |
| H25 | -2.81 | -0.27 | -1.75 | -3.06 | -0.60 | 1.81 |